Calculated positions (Å) and forces (kcal/mol/Å, ±0.2), a distorted molecule. Atoms in the order of the SMILES, hydrogens last

COC(=O)[C@H]1C=CC=CC1=O

Energy above the relaxed shape: 176.2 kcal/mol

atom  x (Å)   y (Å)   z (Å)   Fx (kcal/mol/Å)  Fy (kcal/mol/Å)  Fz (kcal/mol/Å)
C1    2.530   1.572   0.145   62.1             -93.0            -31.7
O2    1.353   0.847   -0.069  -79.9            79.0             86.3
C3    1.348   -0.328  -0.523  -340.7           182.3            157.8
O4    2.031   -0.830  -1.139  328.9            -244.9           -241.2
C5    -0.402  -0.751  -0.635  243.0            -121.5           -184.5
C6    -0.453  -1.543  0.397   -0.2             -86.3            80.3
C7    -1.406  -1.244  1.198   -135.4           19.7             111.9
C8    -2.452  -0.143  1.058   209.5            -16.9            -182.3
C9    -2.016  0.634   -0.122  -49.2            -59.0            139.3
C10   -0.947  0.358   -0.994  -133.4           104.4            2.6
O11   -0.820  0.877   -2.067  16.8             45.8             -58.9
H12   2.408   2.557   0.592   -5.0             -11.0            -7.1
H13   3.115   0.754   0.732   -1.2             55.1             -7.0
H14   2.897   1.417   -0.903  24.4             41.0             21.8
H15   -0.250  -1.327  -1.697  -1.8             19.6             54.7
H16   0.274   -2.326  0.519   -5.9             -9.5             3.0
H17   -1.722  -1.831  2.003   12.6             -28.4            35.0
H18   -3.144  0.085   1.726   -71.4            19.2             57.8
H19   -2.666  1.338   -0.269  -73.2            104.4            -37.9